Computed conformers of C=C(/C=C\S(C)(=O)=O)c1ccccc1 (isolated molecules, atoms numbered as in the SMILES, hydrogens last, machine-learned potential, ±0.004 eV)

| conformer | shape | ΔE (eV) |
| --- | --- | --- |
| 1 | C1-C2-C3-C4 52°; C3-C4-S5-C6 51°; C1-C2-C9-C10 31° | 0.000 |
| 2 | C1-C2-C3-C4 -128°; C3-C4-S5-C6 -96°; C1-C2-C9-C10 49° | 0.046 |
| 3 | C1-C2-C3-C4 56°; C3-C4-S5-C6 52°; C1-C2-C9-C10 143° | 0.064 |
| 4 | C1-C2-C3-C4 -49°; C3-C4-S5-C6 -153°; C1-C2-C9-C10 46° | 0.110 |